Bond dissociation enthalpies, computed (isolated molecules, 298.15 K, from a machine-learned potential, ±2 kJ/mol):

**CSCNC(=O)NCS**

bond,radicals formed,bond dissociation enthalpy (kJ/mol)
C-S,[CH3] + O=C(NC[S])NCS,313.5
C-S,C[S] + [CH2]NC(=O)NCS,284.7
C-N,[CH2]SC + [NH]C(=O)NCS,355.9
C-N,CSC[NH] + O=[C]NCS,402.7
C-N,CSCN[C]=O + [NH]CS,397.4
C-N,CSCNC([NH])=O + [CH2]S,360.7
C-S,[CH2]NC(=O)NCSC + [SH],292.9
C-H,[CH2]SCNC(=O)NCS + [H],396.3
C-H,CS[CH]NC(=O)NCS + [H],382.5
N-H,CSC[N]C(=O)NCS + [H],426.1
N-H,CSCNC(=O)[N]CS + [H],425.3
C-H,CSCNC(=O)N[CH]S + [H],388.0
S-H,CSCNC(=O)NC[S] + [H],370.0

**N#CCNC(=O)NCC(N)=O**

bond,radicals formed,bond dissociation enthalpy (kJ/mol)
C-C,[C]#N + [CH2]NC(=O)NCC(N)=O,461.2
C-N,[CH2]C#N + [NH]C(=O)NCC(N)=O,336.4
C-N,N#CC[NH] + NC(=O)CN[C]=O,398.2
C-N,N#CCN[C]=O + [NH]CC(N)=O,398.0
C-N,N#CCNC([NH])=O + [CH2]C(N)=O,377.4
C-C,[CH2]NC(=O)NCC#N + N[C]=O,345.8
C-N,N#CCNC(=O)NC[C]=O + [NH2],422.2
C-H,N#C[CH]NC(=O)NCC(N)=O + [H],351.8
N-H,N#CC[N]C(=O)NCC(N)=O + [H],431.2
N-H,N#CCNC(=O)[N]CC(N)=O + [H],433.9
C-H,N#CCNC(=O)N[CH]C(N)=O + [H],353.7
N-H,N#CCNC(=O)NCC([NH])=O + [H],476.5